**Calculated heats of reaction (gas phase, 298.15 K, from a machine-learned potential, ±3 kJ/mol)**

reaction                                                                                  reaction enthalpy (kJ/mol)  Gibbs energy of reaction (kJ/mol)
COC(=O)NC(=O)NCC(C)=O + methane, C = ethane, CC + COC(=O)NC(=O)NCC=O                      46.3                        46.5
COC(=O)NC(=O)NOC(C)=O + chlorine, ClCl = CC(=O)ONC(=O)NC(=O)OCCl + hydrogen chloride, Cl  -114.9                      -111.4
COCNC(=O)NCC#N + chlorine, ClCl = COCNC(=O)NC(Cl)C#N + hydrogen chloride, Cl              -108.8                      -105.5